Distorted molecules, calculated positions (Å) and forces (eV/Å, ±0.009). Atoms in the order of the SMILES, hydrogens last

C=C(CO/C=C/C#N)c1ccc(C#N)cc1

Energy above the relaxed shape: 2.867 eV

atom x y z Fx Fy Fz
C1 -0.832 -1.784 1.662 0.073 0.132 0.040
C2 -0.173 -1.331 0.591 0.414 -0.159 -0.419
C3 -0.179 -2.135 -0.685 0.059 -0.005 -0.052
O4 -0.285 -1.337 -1.862 -0.058 0.043 0.032
C5 -1.456 -0.736 -2.104 0.079 -0.018 -0.034
C6 -2.576 -0.800 -1.365 -0.064 0.031 -0.012
C7 -3.739 -0.101 -1.802 0.031 -0.021 0.017
N8 -4.695 0.460 -2.138 -0.008 0.008 -0.003
C9 0.628 -0.089 0.625 -5.733 0.771 4.288
C10 0.211 0.997 1.401 -1.292 0.249 0.954
C11 0.967 2.156 1.469 -0.035 0.113 0.089
C12 2.157 2.248 0.746 0.633 1.475 0.301
C13 2.944 3.445 0.809 -0.078 0.203 0.144
N14 3.581 4.410 0.861 0.040 -0.006 -0.027
C15 2.576 1.180 -0.050 3.000 6.507 1.221
C16 1.711 0.272 0.074 4.359 -11.670 -8.679
H17 -1.431 -2.684 1.607 -0.001 0.028 -0.033
H18 -0.768 -1.288 2.619 0.004 -0.001 0.010
H19 0.764 -2.664 -0.809 0.006 0.039 0.011
H20 -0.984 -2.872 -0.661 -0.007 0.010 0.014
H21 -1.417 -0.159 -3.018 -0.010 -0.011 0.017
H22 -2.644 -1.345 -0.440 -0.005 -0.013 0.016
H23 -0.725 0.939 1.939 -0.082 0.160 0.124
H24 0.636 2.992 2.066 0.010 -0.016 -0.013
H25 3.494 1.261 -0.612 -0.259 -0.497 -0.086
H26 2.140 -0.789 -0.740 -1.077 2.651 2.079

C#Cc1ccc(OC(C)=O)cc1

Energy above the relaxed shape: 1.958 eV

atom x y z Fx Fy Fz
C1 2.906 -3.774 1.347 0.022 -0.038 0.015
C2 2.245 -2.817 1.022 -0.018 0.054 -0.035
C3 1.472 -1.678 0.632 0.083 -0.114 -0.042
C4 1.491 -0.514 1.404 -0.069 0.145 0.288
C5 0.753 0.595 1.016 0.687 -1.847 1.204
C6 -0.002 0.537 -0.143 3.710 -3.280 1.867
O7 -0.256 1.711 -0.502 -6.928 4.515 -2.979
C8 -2.024 1.638 -0.652 -0.169 -0.412 -0.005
C9 -2.550 2.963 -1.111 0.622 0.026 0.069
O10 -2.671 0.660 -0.414 2.275 1.629 -0.261
C11 -0.038 -0.609 -0.926 -0.298 -0.431 -0.046
C12 0.700 -1.714 -0.534 -0.211 -0.089 0.108
H13 3.489 -4.613 1.633 -0.007 -0.004 0.003
H14 2.088 -0.483 2.303 0.064 -0.044 0.012
H15 0.759 1.504 1.599 0.047 0.023 -0.140
H16 -3.633 2.930 -1.134 -0.035 -0.097 0.043
H17 -2.162 3.179 -2.104 0.067 -0.044 0.033
H18 -2.206 3.749 -0.444 0.055 -0.032 0.005
H19 -0.638 -0.632 -1.823 0.084 0.029 -0.142
H20 0.684 -2.615 -1.131 0.019 0.008 0.003

C#C/N=C/C=C

Energy above the relaxed shape: 0.621 eV

atom x y z Fx Fy Fz
C1 -1.218 -0.653 3.075 -1.662 0.496 4.703
C2 -0.816 -0.761 1.942 0.051 -0.010 -0.152
N3 -0.387 -0.994 0.690 0.023 0.012 -0.037
C4 0.008 0.004 -0.018 -0.008 -0.033 -0.016
C5 0.479 -0.197 -1.374 -0.012 -0.012 0.012
C6 0.894 0.825 -2.130 0.010 0.018 -0.019
H7 -1.640 -0.527 4.269 1.599 -0.479 -4.524
H8 -0.001 1.023 0.371 0.001 0.008 0.012
H9 0.477 -1.215 -1.741 0.002 0.007 0.008
H10 0.888 1.838 -1.747 0.001 -0.007 -0.001
H11 1.245 0.677 -3.140 -0.006 -0.002 0.014

CC#CCC(O)(O)C(F)F

Energy above the relaxed shape: 1.463 eV

atom x y z Fx Fy Fz
C1 2.779 1.140 2.150 -1.989 -4.510 -6.280
C2 1.477 1.000 1.266 1.905 0.204 1.743
C3 0.472 0.951 0.601 1.191 0.329 0.376
C4 -0.705 0.766 -0.172 -2.096 1.025 -0.669
C5 -0.722 -0.636 -0.790 -3.687 0.227 1.204
O6 -0.550 -1.681 0.144 -0.113 0.574 -0.595
O7 0.173 -0.617 -1.770 1.151 -3.468 -3.226
C8 -2.186 -0.905 -1.291 3.001 1.856 -4.484
F9 -2.186 -1.977 -2.086 0.431 -1.058 -0.533
F10 -2.649 0.127 -2.143 0.710 -0.638 1.265
H11 3.498 1.444 1.419 0.781 0.577 0.328
H12 2.564 1.688 2.913 -0.815 3.849 4.394
H13 3.004 0.138 2.496 0.233 -0.114 -0.013
H14 -0.845 1.475 -1.045 0.536 -0.652 1.074
H15 -1.582 0.988 0.507 0.646 -0.686 -0.791
H16 0.144 -1.307 0.671 0.846 -0.267 0.965
H17 0.111 -1.553 -2.261 0.272 3.056 1.553
H18 -2.884 -1.073 -0.618 -3.002 -0.302 3.693